Computed isomers (gas phase, 298.15 K, ±0.3 kcal/mol)

**C13H16N2O2**

| isomer | enthalpy above the lowest of these (kcal/mol) |
| --- | --- |
| CO/C(CCC#N)=N/Cc1ccc(OC)cc1 | 0.0 |
| CO/C(CCC#N)=N\Cc1ccc(OC)cc1 | 4.9 |

**C8H17NSi**

| isomer | enthalpy above the lowest of these (kcal/mol) |
| --- | --- |
| C=CCC/N=C/[Si](C)(C)C | 0.0 |
| C=CCC/N=C\[Si](C)(C)C | 3.1 |

**C13H18N2O2S**

| isomer | enthalpy above the lowest of these (kcal/mol) |
| --- | --- |
| C#C[C@H]1C[C@H]2CC[C@H]3NCS[C@@]23O[C@@H]1NC(C)=O | 0.0 |
| C#C[C@H]1C[C@H]2CC[C@H]3NCS[C@@]23O[C@H]1NC(C)=O | 2.8 |
| C#C[C@H]1C[C@H]2CC[C@H]3NCS[C@]23O[C@@H]1NC(C)=O | 6.3 |
| C#C[C@H]1C[C@H]2CC[C@@H]3NCS[C@@]23O[C@H]1NC(C)=O | 35.8 |